Geometry, calculated (isolated molecules, Å, at the energy minimum)

28
C10H17N
C -1.0841 2.6767 0.2906
C -0.2893 1.8916 1.2959
C -0.9995 0.5434 -2.2304
H 0.5927 -0.6142 1.4897
H -0.6759 1.8260 2.3019
H 0.5665 -2.5568 2.8711
H 0.6675 1.0951 -1.0499
C 1.0626 -1.0635 0.6130
C 1.3120 -2.5152 0.9035
C 0.1242 -0.9139 -0.5809
H 0.6016 -1.3730 -1.4544
C -1.0348 1.1784 0.2015
H -2.0022 3.1396 0.6192
C -2.2119 1.0501 -2.4503
H 1.2286 -4.1576 2.2269
C -0.2630 0.5322 -0.9188
H -1.9357 0.6530 0.4970
H -0.4744 0.0748 -3.0579
H -0.7843 -1.4899 -0.3883
H 0.7875 1.9133 1.2144
H 2.7536 -0.6855 -0.4729
N 2.2982 -0.3145 0.3539
H 1.7699 -3.0894 0.1021
H -2.7751 1.5336 -1.6647
C 1.0228 -3.1101 2.0600
H 2.9455 -0.4532 1.1196
H -2.6635 0.9995 -3.4307
H -0.5397 3.2294 -0.4612
SMILES: C=C[C@@H](N)C[C@@H](C=C)C1CC1

28
C10H17N
H -0.6484 -1.8099 0.7297
H 1.4511 -0.2056 -0.7779
H -0.4208 3.4814 0.5055
H 1.0982 -1.9401 2.3387
C -0.0624 1.9403 -1.0338
H -0.3834 1.7641 -2.0540
H 0.0807 1.0711 0.9020
H 2.0051 -2.7820 -0.4807
H 0.7870 -4.8829 -0.6969
H -0.0354 -0.8061 -1.4938
H -3.5193 0.4207 1.2677
H 1.8269 2.5127 -0.0326
H -0.5682 4.1017 -1.2001
H -2.3271 0.3123 -0.8484
H -1.9420 0.8256 2.1461
C -0.3185 0.7977 -0.0780
C 0.3193 -4.0083 -0.2684
C 1.1807 2.7646 -0.8618
C -2.4550 0.6016 1.2198
H 1.6899 3.1226 -1.7435
H 2.0537 -0.9747 1.4526
C -0.1695 3.3495 -0.5369
H -0.7084 -4.1028 0.0588
C 0.4094 -0.4621 -0.5559
C 0.3883 -1.6073 0.4510
N 1.0846 -1.1794 1.6708
C 0.9732 -2.8539 -0.1465
C -1.7900 0.5492 0.0666
SMILES: C=C[C@@H](N)C[C@H](C=C)C1CC1

17
C6H6N2O3
C -0.7440 -0.8789 0.2319
C -0.4678 0.6281 0.0866
H -1.8102 -0.2176 1.6687
H 1.4886 2.3072 -1.8034
H -0.1650 2.8142 -1.3515
O -1.5146 -1.0898 1.3700
C 0.5645 -1.6798 0.3434
N 2.0797 -0.6469 2.2091
H 0.3045 -2.7094 0.5817
N -2.0040 -1.6941 -1.9374
C -1.4624 -1.3332 -0.9820
H 1.0945 2.6911 -0.1017
C 1.4148 -1.1272 1.3952
H 1.1008 -1.6584 -0.6026
O -1.0205 1.4323 0.7882
C 0.7260 2.2798 -1.0362
O 0.4150 0.8826 -0.8599
SMILES: COC(=O)[C@@](O)(C#N)CC#N

44
C14H23FN3O2P
H -0.2776 0.7804 3.5887
H -1.8225 1.6810 0.5895
H 4.4446 -0.2793 0.3480
C 0.3967 1.5283 3.1639
O -0.9864 -0.0848 -2.0746
C 1.6812 -0.0864 1.6096
H 1.2649 1.0514 -2.8265
C -0.6581 -1.6678 -0.3263
H -1.0164 -1.5999 0.6998
H 0.8962 -0.8304 1.7594
C -0.5798 -0.2748 -0.9454
N -4.9777 -1.7858 -1.6121
O -4.9838 -2.2959 -0.3057
C -0.3423 2.1987 2.0226
H 0.3667 -2.0444 -0.2811
C -3.7308 -2.6418 0.0251
H -3.5954 -3.0738 1.0010
N -1.4848 -2.6107 -1.0502
C -0.9247 1.2265 1.0094
C 1.4940 0.6469 0.2714
H 2.4619 2.1053 -2.0348
H 4.8666 0.0216 -1.3313
C 2.2693 1.0974 -2.4091
N -3.3323 -1.4855 -3.2787
H -2.4924 -0.9227 -3.2650
H 2.0902 0.3451 3.6769
F -1.4123 2.8958 2.5897
C 1.7267 0.8765 2.7961
C -2.8728 -2.3722 -0.9876
C 4.1644 0.2836 -0.5404
H 2.6183 -0.6463 1.5925
H -1.1888 -2.6712 -2.0150
H 4.2513 1.3517 -0.3317
H 1.9329 1.6456 0.3852
H -4.0740 -1.0450 -3.8003
H 0.0158 1.7148 -0.8472
P 2.4710 -0.1652 -1.0914
C 0.0240 0.8758 -0.1497
H 0.2816 2.9489 1.5291
H 0.5674 2.2787 3.9363
H 2.4662 1.6521 2.5778
C -3.7292 -1.8334 -2.0019
H 2.9768 0.8806 -3.2090
H -1.2467 0.3309 1.5431
SMILES: CP(C)[C@@H]1CCC[C@H](F)C[C@@H]1C(=O)CNc1conc1N

20
C5H11NO2S
H 2.3965 -0.5181 -0.8692
O 0.5272 -0.3736 2.1639
C -1.2439 -0.7168 0.5658
H 0.7577 2.6496 -0.3799
H -0.7602 -0.4229 -1.5194
H -0.8229 1.9819 0.0178
H -2.5485 -2.4937 1.2999
H 0.7713 0.1437 1.3495
H 0.3536 -1.4712 -0.6417
H -1.7683 0.2274 0.7242
H -0.2416 1.9252 -1.6577
C -0.5868 -1.0569 1.9105
C -0.2284 -0.5524 -0.5680
C 0.0581 1.8477 -0.6052
C 1.9006 0.4153 -1.1254
N 0.6908 0.5633 -0.3242
H 2.5766 1.2402 -0.9119
H 1.6778 0.4145 -2.1996
S -2.4584 -1.9674 0.0712
O -1.0512 -1.8356 2.6992
SMILES: CN(C)C[C@@H](S)C(=O)O

16
C5H5F2NO3
F -2.3301 0.3911 -1.9646
C 0.7403 -1.0784 0.6691
O -0.2867 0.8827 1.5585
N 2.7827 1.6432 0.3233
H -2.3344 0.5329 0.0206
H 0.2045 0.2979 -1.6816
H 1.5006 -2.5594 -0.1709
C -1.7186 0.1388 -0.7826
O 1.3301 -1.6326 -0.3834
C -0.3235 0.7079 -0.8232
O 0.4805 -1.6327 1.7013
H -0.3976 1.7878 -0.9384
C 1.7632 1.1032 0.3910
F -1.6603 -1.2158 -0.6384
C 0.4493 0.4179 0.4653
H -0.2001 0.2153 2.2539
SMILES: N#C[C@@](O)(CC(F)F)C(=O)O